Relaxed molecules: calculated positions (Å); atoms in no particular order

atom x y z
H1 -1.133 2.855 1.962
C2 0.564 -2.304 -0.381
C3 0.553 -0.018 -1.332
H4 -1.171 -2.712 0.914
O5 2.154 -3.699 0.653
H6 0.638 3.586 0.325
H7 0.478 -3.259 -0.893
H8 0.982 0.726 -1.993
C9 -0.607 0.420 -0.495
C10 -1.220 -0.713 0.266
H11 -2.216 2.397 0.571
H12 -0.457 3.123 -1.053
C13 -0.182 1.524 0.456
H14 -2.130 -0.494 0.812
H15 1.943 -1.491 -1.895
H16 -1.371 0.849 -1.155
O17 1.911 -1.698 1.454
C18 -0.149 2.941 -0.034
H19 0.587 1.226 1.156
C20 -1.207 2.504 0.945
C21 -0.697 -1.936 0.327
C22 1.088 -1.235 -1.283
N23 1.639 -2.592 0.674

Bonds of each atom but hydrogen, with their lengths:
C2: H7 1.087, C21 1.492, C22 1.494, N23 1.533
C3: H8 1.084, C9 1.496, C22 1.330
O5: N23 1.221
C9: C3 1.496, C10 1.496, C13 1.518, H16 1.097
C10: C9 1.496, H14 1.084, C21 1.332
C13: C9 1.518, C18 1.500, H19 1.082, C20 1.500
O17: N23 1.217
C18: H6 1.079, H12 1.080, C13 1.500, C20 1.506
C20: H1 1.078, H11 1.081, C13 1.500, C18 1.506
C21: C2 1.492, H4 1.082, C10 1.332
C22: C2 1.494, C3 1.330, H15 1.082
N23: C2 1.533, O5 1.221, O17 1.217

Double bonds: C3=C22, O5=N23, C10=C21

SMILES: O=[N+]([O-])[C@@H]1C=C[C@H](C2CC2)C=C1

Atoms in the order of the SMILES: O5, N23, O17, C2, C22, C3, C9, C13, C18, C20, C10, C21

atom x y z
O1 -0.314 2.407 0.656
C2 1.241 -0.697 0.431
C3 -0.673 0.585 -1.133
H4 -0.836 1.049 -2.110
F5 1.089 -2.805 1.426
F6 -0.253 -2.417 -0.213
H7 -2.704 2.297 0.925
B8 -1.169 1.587 -0.013
S9 1.109 0.263 -1.086
H10 0.591 2.278 0.351
H11 2.261 -0.597 0.794
F12 1.843 -2.737 -0.590
H13 0.562 -0.317 1.194
C14 0.977 -2.173 0.250
H15 -1.228 -0.351 -1.145
O16 -2.497 1.632 0.265

Bonds of each atom but hydrogen, with their lengths:
O1: B8 1.361, H10 0.964
C2: S9 1.800, H11 1.087, H13 1.090, C14 1.510
C3: H4 1.094, B8 1.583, S9 1.811, H15 1.088
F5: C14 1.340
F6: C14 1.337
B8: O1 1.361, C3 1.583, O16 1.358
S9: C2 1.800, C3 1.811
F12: C14 1.332
C14: C2 1.510, F5 1.340, F6 1.337, F12 1.332
O16: H7 0.960, B8 1.358

SMILES: OB(O)CSCC(F)(F)F

Atoms in the order of the SMILES: O16, B8, O1, C3, S9, C2, C14, F5, F12, F6

atom x y z
H1 1.642 -1.478 0.771
C2 0.128 -0.587 2.010
H3 -0.730 2.326 -1.811
H4 -1.650 -0.290 1.331
C5 0.618 -1.122 0.669
H6 1.512 0.086 -0.853
C7 -0.349 1.352 -2.098
H8 0.522 0.426 2.153
O9 -1.270 -0.627 2.154
Br10 1.434 1.635 -2.811
C11 -0.468 0.418 -0.910
H12 -0.012 -1.964 0.379
N13 0.638 -0.138 -0.408
O14 -1.598 0.229 -0.473
H15 0.536 -1.219 2.799
H16 -0.952 0.952 -2.906

Bonds of each atom but hydrogen, with their lengths:
C2: C5 1.525, H8 1.096, O9 1.406, H15 1.090
C5: H1 1.089, C2 1.525, H12 1.091, N13 1.459
C7: H3 1.085, Br10 1.941, C11 1.516, H16 1.085
O9: C2 1.406, H4 0.967
Br10: C7 1.941
C11: C7 1.516, N13 1.336, O14 1.226
N13: C5 1.459, H6 1.006, C11 1.336
O14: C11 1.226

Double bond: C11=O14

SMILES: O=C(CBr)NCCO

Atoms in the order of the SMILES: O14, C11, C7, Br10, N13, C5, C2, O9

atom x y z
H1 -2.587 -1.062 0.456
H2 2.068 -1.518 0.627
O3 -3.209 0.081 -2.875
H4 1.145 2.096 0.963
H5 -1.533 -1.710 -1.480
H6 -0.098 0.928 -3.398
C7 2.701 -1.304 3.958
H8 -4.291 0.859 -4.459
H9 -1.873 1.796 -5.313
N10 -2.515 -0.299 -0.205
O11 0.830 -0.728 -1.481
C12 -2.088 1.224 -4.430
C13 2.140 -1.095 1.621
C14 -3.304 0.774 -4.045
C15 -1.892 0.100 -2.513
H16 1.951 1.001 -0.168
C17 2.330 0.019 4.163
C18 -0.122 -0.271 -0.866
C19 2.603 -1.859 2.683
H20 1.575 1.815 3.258
H21 3.067 -1.899 4.782
H22 2.405 0.458 5.148
C23 -1.162 0.783 -3.428
C24 -1.556 -0.637 -1.259
H25 2.898 -2.886 2.519
C26 1.861 0.783 3.097
H27 -3.432 -0.168 -0.610
H28 -0.897 0.847 0.603
C29 1.250 1.053 0.664
N30 -0.027 0.587 0.163
C31 1.763 0.235 1.822

Bonds of each atom but hydrogen, with their lengths:
O3: C14 1.363, C15 1.366
C7: C17 1.389, C19 1.394, H21 1.080
N10: H1 1.012, C24 1.465, H27 1.011
O11: C18 1.222
C12: H9 1.074, C14 1.353, C23 1.434
C13: H2 1.083, C19 1.388, C31 1.397
C14: O3 1.363, H8 1.074, C12 1.353
C15: O3 1.366, C23 1.355, C24 1.493
C17: C7 1.389, H22 1.081, C26 1.393
C18: O11 1.222, C24 1.531, N30 1.343
C19: C7 1.394, C13 1.388, H25 1.081
C23: H6 1.074, C12 1.434, C15 1.355
C24: H5 1.096, N10 1.465, C15 1.493, C18 1.531
C26: C17 1.393, H20 1.083, C31 1.391
C29: H4 1.090, H16 1.089, N30 1.449, C31 1.508
N30: C18 1.343, H28 1.009, C29 1.449
C31: C13 1.397, C26 1.391, C29 1.508

Double bond: O11=C18
Aromatic bonds: O3:C14, O3:C15, C7:C17, C7:C19, C12:C14, C12:C23, C13:C19, C13:C31, C15:C23, C17:C26, C26:C31

SMILES: N[C@H](C(=O)NCc1ccccc1)c1ccco1

Atoms in the order of the SMILES: N10, C24, C18, O11, N30, C29, C31, C13, C19, C7, C17, C26, C15, C23, C12, C14, O3

atom x y z
C1 -0.482 0.676 0.866
C2 0.121 2.058 0.585
H3 0.639 0.457 2.699
H4 -1.439 0.533 -1.062
Cl5 -0.284 -1.663 2.283
H6 -0.485 2.554 -0.183
C7 -0.889 -0.122 -0.379
O8 1.486 2.049 0.238
O9 1.314 -0.222 -1.322
C10 0.220 -0.742 -1.199
C11 -0.104 -2.039 -1.883
H12 0.690 -2.312 -2.571
H13 1.387 -0.335 1.307
H14 -1.055 -1.961 -2.409
H15 -1.581 -0.913 -0.093
H16 0.048 2.656 1.494
C17 0.444 -0.100 1.787
H18 -1.413 0.862 1.409
H19 -0.220 -2.811 -1.122
H20 1.605 1.373 -0.445

Bonds of each atom but hydrogen, with their lengths:
C1: C2 1.534, C7 1.534, C17 1.519, H18 1.094
C2: C1 1.534, H6 1.097, O8 1.408, H16 1.091
Cl5: C17 1.794
C7: C1 1.534, H4 1.095, C10 1.512, H15 1.089
O8: C2 1.408, H20 0.968
O9: C10 1.218
C10: C7 1.512, O9 1.218, C11 1.502
C11: C10 1.502, H12 1.085, H14 1.090, H19 1.090
C17: C1 1.519, H3 1.086, Cl5 1.794, H13 1.084

Double bond: O9=C10

SMILES: CC(=O)C[C@H](CO)CCl

Atoms in the order of the SMILES: C11, C10, O9, C7, C1, C2, O8, C17, Cl5

atom x y z
H1 1.509 -0.897 1.771
O2 -1.177 -0.172 -1.410
H3 1.736 -1.184 -1.879
O4 -0.500 2.073 0.733
C5 1.135 -0.289 -2.026
C6 0.282 -0.425 0.400
N7 -1.302 1.287 1.209
C8 -0.876 -0.148 1.315
O9 -2.404 1.562 1.643
H10 1.780 0.563 -1.814
H11 -0.612 -0.301 2.358
N12 1.437 -0.817 0.757
C13 -0.018 -0.281 -1.074
H14 -1.752 -0.736 1.059
H15 0.759 -0.234 -3.042

Bonds of each atom but hydrogen, with their lengths:
O2: C13 1.212
O4: N7 1.220
C5: H3 1.088, H10 1.089, C13 1.495, H15 1.085
C6: C8 1.502, N12 1.271, C13 1.511
N7: O4 1.220, C8 1.501, O9 1.216
C8: C6 1.502, N7 1.501, H11 1.087, H14 1.086
O9: N7 1.216
N12: H1 1.020, C6 1.271
C13: O2 1.212, C5 1.495, C6 1.511

Double bonds: O2=C13, C6=N12, N7=O9

SMILES: CC(=O)C(=N)C[N+](=O)[O-]

Atoms in the order of the SMILES: C5, C13, O2, C6, N12, C8, N7, O9, O4